**Conformers (computed, gas phase, atoms numbered as in the SMILES, hydrogens last, ±0.004 eV)**

C[C@@H]1C[C@H](C#N)[C@H](CC(=O)c2cc[nH]c2Nc2nccs2)N1:

{"conformer": "1", "shape": "C4-C7-C8-C9 176°; C7-C8-C9-O10 4°; C8-C9-C11-C12 0°; N14-C15-N16-C17 -1°; C15-N16-C17-N18 1°; hydrogen bond N14-H···N18 2.08 Å; hydrogen bond N16-H···O10 1.96 Å", "energy_above_the_lowest_ev": 0.000}
{"conformer": "2", "shape": "C4-C7-C8-C9 64°; C7-C8-C9-O10 5°; C8-C9-C11-C12 1°; N14-C15-N16-C17 2°; C15-N16-C17-N18 -1°; hydrogen bond N14-H···N18 2.07 Å; hydrogen bond N16-H···O10 1.95 Å", "energy_above_the_lowest_ev": 0.023}
{"conformer": "3", "shape": "C4-C7-C8-C9 65°; C7-C8-C9-O10 3°; C8-C9-C11-C12 1°; N14-C15-N16-C17 -1°; C15-N16-C17-N18 0°; hydrogen bond N14-H···N18 2.07 Å; hydrogen bond N16-H···O10 1.95 Å", "energy_above_the_lowest_ev": 0.045}
{"conformer": "4", "shape": "C4-C7-C8-C9 -61°; C7-C8-C9-O10 -13°; C8-C9-C11-C12 0°; N14-C15-N16-C17 -1°; C15-N16-C17-N18 2°; hydrogen bond N14-H···N18 2.07 Å; hydrogen bond N16-H···O10 1.95 Å; hydrogen bond N22-H···O10 2.14 Å", "energy_above_the_lowest_ev": 0.064}
{"conformer": "5", "shape": "C4-C7-C8-C9 68°; C7-C8-C9-O10 -76°; C8-C9-C11-C12 1°; N14-C15-N16-C17 -1°; C15-N16-C17-N18 0°; hydrogen bond N14-H···N18 2.07 Å; hydrogen bond N16-H···O10 1.93 Å", "energy_above_the_lowest_ev": 0.093}

C[C@@H]1C[C@@H](/C(=N/O)C(N)=O)C[C@@H]1C(=O)[C@@H]1CCSC1:

{"conformer": "1", "shape": "C3-C4-C5-N6 -122°; C5-N6-O7-H27 179°; C4-C5-C8-N9 -168°; C5-C8-N9-H28 -9°; C11-C12-C13-O14 -14°; hydrogen bond N9-H···O7 1.90 Å", "energy_above_the_lowest_ev": 0.000}
{"conformer": "2", "shape": "C3-C4-C5-N6 -107°; C5-N6-O7-H27 180°; C4-C5-C8-N9 157°; C5-C8-N9-H28 178°; C11-C12-C13-O14 -4°; hydrogen bond N9-H···O7 1.94 Å", "energy_above_the_lowest_ev": 0.014}
{"conformer": "3", "shape": "C3-C4-C5-N6 -133°; C5-N6-O7-H27 -180°; C4-C5-C8-N9 -152°; C5-C8-N9-H28 -18°; C11-C12-C13-O14 -60°; hydrogen bond N9-H···O7 1.97 Å", "energy_above_the_lowest_ev": 0.055}
{"conformer": "4", "shape": "C3-C4-C5-N6 117°; C5-N6-O7-H27 -179°; C4-C5-C8-N9 150°; C5-C8-N9-H28 176°; C11-C12-C13-O14 -39°; hydrogen bond N9-H···O7 1.98 Å", "energy_above_the_lowest_ev": 0.081}
{"conformer": "5", "shape": "C3-C4-C5-N6 1°; C5-N6-O7-H27 180°; C4-C5-C8-N9 -154°; C5-C8-N9-H28 -19°; C11-C12-C13-O14 -17°; hydrogen bond N9-H···O7 1.96 Å", "energy_above_the_lowest_ev": 0.094}

C[C@@H]1C[C@@H](/C(=N/O)C(N)=O)C[C@@H]1C(=O)[C@H]1CCSC1:

{"conformer": "1", "shape": "C3-C4-C5-N6 100°; C5-N6-O7-H27 -179°; C4-C5-C8-N9 -174°; C5-C8-N9-H28 -179°; C11-C12-C13-O14 -1°; hydrogen bond N9-H···O7 1.91 Å", "energy_above_the_lowest_ev": 0.000}
{"conformer": "2", "shape": "C3-C4-C5-N6 -125°; C5-N6-O7-H27 179°; C4-C5-C8-N9 -152°; C5-C8-N9-H28 -17°; C11-C12-C13-O14 -130°; hydrogen bond N9-H···O7 1.96 Å", "energy_above_the_lowest_ev": 0.003}
{"conformer": "3", "shape": "C3-C4-C5-N6 113°; C5-N6-O7-H27 -179°; C4-C5-C8-N9 158°; C5-C8-N9-H28 15°; C11-C12-C13-O14 -11°; hydrogen bond N9-H···O7 1.94 Å", "energy_above_the_lowest_ev": 0.015}
{"conformer": "4", "shape": "C3-C4-C5-N6 108°; C5-N6-O7-H27 -178°; C4-C5-C8-N9 167°; C5-C8-N9-H28 178°; C11-C12-C13-O14 -14°; hydrogen bond N9-H···O7 1.91 Å", "energy_above_the_lowest_ev": 0.018}